Enthalpies of isomers (calculated, isolated molecules, 298.15 K):

C5H5NO3 (±0.008 eV):

{"isomer": "N#C[C@H]1C[C@H](O)OC1=O", "enthalpy_above_the_lowest_of_these_ev": 0.000}
{"isomer": "N#C[C@H]1C[C@@H](O)OC1=O", "enthalpy_above_the_lowest_of_these_ev": 0.063}

C17H18 (±0.03 eV):

{"isomer": "CC/C=C/c1cccc(Cc2ccccc2)c1", "enthalpy_above_the_lowest_of_these_ev": 0.000}
{"isomer": "C=C(C)[C@H](Cc1ccccc1)c1ccccc1", "enthalpy_above_the_lowest_of_these_ev": 0.032}

C15H26NO5PS2 (±0.015 eV):

{"isomer": "C[P@](CS(N)(=O)=O)[C@]12CCOC[C@H]1CC[C@@H](OC(=O)C1CCC1)S2", "enthalpy_above_the_lowest_of_these_ev": 0.000}
{"isomer": "C[P@](CS(N)(=O)=O)[C@]12CCOC[C@H]1CC[C@H](OC(=O)C1CCC1)S2", "enthalpy_above_the_lowest_of_these_ev": 0.015}
{"isomer": "C[P@](CS(N)(=O)=O)[C@@]12CCOC[C@H]1CC[C@@H](OC(=O)C1CCC1)S2", "enthalpy_above_the_lowest_of_these_ev": 0.188}
{"isomer": "C[P@](CS(N)(=O)=O)[C@]12CCOC[C@@H]1CC[C@H](OC(=O)C1CCC1)S2", "enthalpy_above_the_lowest_of_these_ev": 0.332}

C7H5F3O2 (±0.01 eV):

{"isomer": "C#C/C=C/C(=O)COC(F)(F)F", "enthalpy_above_the_lowest_of_these_ev": 0.000}
{"isomer": "C#C/C=C\\C(=O)COC(F)(F)F", "enthalpy_above_the_lowest_of_these_ev": 0.093}

C6H7NO3 (±0.009 eV):

{"isomer": "O=C1C[C@H]([C@@H]2CO2)C(=O)N1", "enthalpy_above_the_lowest_of_these_ev": 0.000}
{"isomer": "O=C1C[C@H]([C@H]2CO2)C(=O)N1", "enthalpy_above_the_lowest_of_these_ev": 0.018}

C8H15NSi (±0.009 eV):

{"isomer": "C[Si](C)(C)/C=C/CCC#N", "enthalpy_above_the_lowest_of_these_ev": 0.000}
{"isomer": "C[Si](C)(C)/C=C\\CCC#N", "enthalpy_above_the_lowest_of_these_ev": 0.075}